# Bond dissociation enthalpy by substituent (calculated, gas phase, 298.15 K, ±2 kJ/mol)

substituent	molecule	product	bond dissociation enthalpy (kJ/mol)
tert-butyl	CC(C)(C)CC(=O)CC(=O)O	CC(C)(C)C[C]=O + [CH2]C(=O)O	324
H	CC(=O)CC(=O)O	C[C]=O + [CH2]C(=O)O	327
bromo	O=C(O)CC(=O)CBr	[CH2]C(=O)O + O=[C]CBr	327
diazomethyl	[N-]=[N+]=CCC(=O)CC(=O)O	[N-]=[N+]=CC[C]=O + [CH2]C(=O)O	327
cyclopropyl	O=C(O)CC(=O)CC1CC1	[CH2]C(=O)O + O=[C]CC1CC1	328
ethyl	CCCC(=O)CC(=O)O	CCC[C]=O + [CH2]C(=O)O	328
aminomethyl	NCCC(=O)CC(=O)O	NCC[C]=O + [CH2]C(=O)O	330
chloro	O=C(O)CC(=O)CCl	[CH2]C(=O)O + O=[C]CCl	330
mercapto	O=C(O)CC(=O)CS	[CH2]C(=O)O + O=[C]CS	330
hydroxymethyl	O=C(O)CC(=O)CCO	[CH2]C(=O)O + O=[C]CCO	331
phenyl	O=C(O)CC(=O)Cc1ccccc1	[CH2]C(=O)O + O=[C]Cc1ccccc1	332
acetoxy	CC(=O)OCC(=O)CC(=O)O	CC(=O)OC[C]=O + [CH2]C(=O)O	333
formyl	O=CCC(=O)CC(=O)O	O=[C]CC=O + [CH2]C(=O)O	334
acetamido	CC(=O)NCC(=O)CC(=O)O	CC(=O)NC[C]=O + [CH2]C(=O)O	335
nitro	O=C(O)CC(=O)C[N+](=O)[O-]	[CH2]C(=O)O + O=[C]C[N+](=O)[O-]	335
2-thienyl	O=C(O)CC(=O)Cc1cccs1	[CH2]C(=O)O + O=[C]Cc1cccs1	335
hydroxy	O=C(O)CC(=O)CO	[CH2]C(=O)O + O=[C]CO	335
acetyl	CC(=O)CC(=O)CC(=O)O	CC(=O)C[C]=O + [CH2]C(=O)O	336
methoxycarbonyl	COC(=O)CC(=O)CC(=O)O	COC(=O)C[C]=O + [CH2]C(=O)O	336
carboxy	O=C(O)CC(=O)CC(=O)O	[CH2]C(=O)O + O=[C]CC(=O)O	337

substituent	molecule	product	bond dissociation enthalpy (kJ/mol)
2-furyl	NCCc1ccco1	[CH2]N + [CH2]c1ccco1	285
isopropenyl	C=C(C)CCN	[CH2]C(=C)C + [CH2]N	290
4-cyanophenyl	N#Cc1ccc(CCN)cc1	[CH2]c1ccc(C#N)cc1 + [CH2]N	295
4-methoxyphenyl	COc1ccc(CCN)cc1	[CH2]c1ccc(OC)cc1 + [CH2]N	295
4-methylphenyl	Cc1ccc(CCN)cc1	[CH2]c1ccc(C)cc1 + [CH2]N	296
phenyl	NCCc1ccccc1	[CH2]N + [CH2]c1ccccc1	297
propynyl	CC#CCCN	[CH2]C#CC + [CH2]N	300
4-pyridyl	NCCc1ccncc1	[CH2]N + [CH2]c1ccncc1	301
ethynyl	C#CCCN	C#C[CH2] + [CH2]N	302
formyl	NCCC=O	[CH2]N + [CH2]C=O	321
silyl	NCC[SiH3]	[CH2]N + [CH2][SiH3]	333
methoxy	COCCN	[CH2]OC + [CH2]N	336
oxiranyl	NCCC1CO1	[CH2]N + [CH2]C1CO1	336
phenoxy	NCCOc1ccccc1	[CH2]N + [CH2]Oc1ccccc1	342
dihydroxyboryl	NCCB(O)O	[CH2]N + [CH2]B(O)O	345
chloromethyl	NCCCCl	[CH2]N + [CH2]CCl	346
acetoxy	CC(=O)OCCN	[CH2]OC(C)=O + [CH2]N	346
methoxymethyl	COCCCN	[CH2]COC + [CH2]N	347
nitro	NCC[N+](=O)[O-]	[CH2]N + [CH2][N+](=O)[O-]	351
cyanomethyl	N#CCCCN	[CH2]CC#N + [CH2]N	354

substituent	molecule	product	bond dissociation enthalpy (kJ/mol)
amino	Nc1c[nH]c2cc(Cl)ccc12	NC1=C[N]c2cc(Cl)ccc21 + [H]	336
hydroxy	Oc1c[nH]c2cc(Cl)ccc12	OC1=C[N]c2cc(Cl)ccc21 + [H]	351
methoxy	COc1c[nH]c2cc(Cl)ccc12	COC1=C[N]c2cc(Cl)ccc21 + [H]	352
methylthio	CSc1c[nH]c2cc(Cl)ccc12	CSC1=C[N]c2cc(Cl)ccc21 + [H]	357
vinyl	C=Cc1c[nH]c2cc(Cl)ccc12	C=CC1=C[N]c2cc(Cl)ccc21 + [H]	360
acetamido	CC(=O)Nc1c[nH]c2cc(Cl)ccc12	CC(=O)NC1=C[N]c2cc(Cl)ccc21 + [H]	361
phenyl	Clc1ccc2c(-c3ccccc3)c[nH]c2c1	Clc1ccc2c(c1)[N]C=C2c1ccccc1 + [H]	367
cyclopropyl	Clc1ccc2c(C3CC3)c[nH]c2c1	Clc1ccc2c(c1)[N]C=C2C1CC1 + [H]	369
ethynyl	C#Cc1c[nH]c2cc(Cl)ccc12	C#CC1=C[N]c2cc(Cl)ccc21 + [H]	371
acetoxy	CC(=O)Oc1c[nH]c2cc(Cl)ccc12	CC(=O)OC1=C[N]c2cc(Cl)ccc21 + [H]	371
chloro	Clc1ccc2c(Cl)c[nH]c2c1	ClC1=C[N]c2cc(Cl)ccc21 + [H]	371
isopropyl	CC(C)c1c[nH]c2cc(Cl)ccc12	CC(C)C1=C[N]c2cc(Cl)ccc21 + [H]	376
aminomethyl	NCc1c[nH]c2cc(Cl)ccc12	NCC1=C[N]c2cc(Cl)ccc21 + [H]	379
hydroxymethyl	OCc1c[nH]c2cc(Cl)ccc12	OCC1=C[N]c2cc(Cl)ccc21 + [H]	384
H	Clc1ccc2cc[nH]c2c1	Clc1ccc2c(c1)[N]C=C2 + [H]	386
carbamoyl	NC(=O)c1c[nH]c2cc(Cl)ccc12	NC(=O)C1=C[N]c2cc(Cl)ccc21 + [H]	388
cyano	N#Cc1c[nH]c2cc(Cl)ccc12	N#CC1=C[N]c2cc(Cl)ccc21 + [H]	388
acetyl	CC(=O)c1c[nH]c2cc(Cl)ccc12	CC(=O)C1=C[N]c2cc(Cl)ccc21 + [H]	391
methoxycarbonyl	COC(=O)c1c[nH]c2cc(Cl)ccc12	COC(=O)C1=C[N]c2cc(Cl)ccc21 + [H]	393
formyl	O=Cc1c[nH]c2cc(Cl)ccc12	O=CC1=C[N]c2cc(Cl)ccc21 + [H]	395